Conformers (calculated, isolated molecules, atoms numbered as in the SMILES, hydrogens last, machine-learned potential, ±0.4 kJ/mol)

**N[C@@H]1CCOC[C@H]1B(O)O**

| conformer | shape | relative energy (kJ/mol) |
| --- | --- | --- |
| 1 | H11-N1-C2-C3 180°; C6-C7-B8-O9 26°; C7-B8-O9-H21 2°; C7-B8-O10-H22 -178°; N1 on C2 axial; B8 on C7 axial; hydrogen bond O9-H···O5 1.95 Å | 0.0 |
| 2 | H11-N1-C2-C3 57°; C6-C7-B8-O9 153°; C7-B8-O9-H21 1°; C7-B8-O10-H22 1°; N1 on C2 equatorial; B8 on C7 equatorial; hydrogen bond O9-H···N1 1.88 Å | 0.9 |
| 3 | H11-N1-C2-C3 -176°; C6-C7-B8-O9 110°; C7-B8-O9-H21 -178°; C7-B8-O10-H22 -2°; N1 on C2 equatorial; B8 on C7 equatorial | 11.6 |
| 4 | H11-N1-C2-C3 -61°; C6-C7-B8-O9 -153°; C7-B8-O9-H21 3°; C7-B8-O10-H22 1°; N1 on C2 axial; B8 on C7 axial; hydrogen bond O10-H···O5 1.95 Å | 12.2 |
| 5 | H11-N1-C2-C3 -178°; C6-C7-B8-O9 -141°; C7-B8-O9-H21 3°; C7-B8-O10-H22 -3°; N1 on C2 equatorial; B8 on C7 equatorial | 25.5 |

**N[C@@H]1CCOC[C@@]2(Br)S[C@H](NCCOB(O)O)CC[C@@H]2N1**

| conformer | shape | relative energy (kJ/mol) |
| --- | --- | --- |
| 1 | H22-N1-C2-C3 59°; S9-C10-N11-C12 56°; C10-N11-C12-C13 163°; N11-C12-C13-O14 -84°; C12-C13-O14-B15 74°; C6 on C7 equatorial; Br8 on C7 axial; N11 on C10 axial; N21 on C20 equatorial; hydrogen bond O16-H···N11 1.82 Å | 0.0 |
| 2 | H22-N1-C2-C3 61°; S9-C10-N11-C12 64°; C10-N11-C12-C13 84°; N11-C12-C13-O14 80°; C12-C13-O14-B15 -79°; C6 on C7 equatorial; Br8 on C7 axial; N11 on C10 axial; N21 on C20 equatorial; hydrogen bond O16-H···N11 1.80 Å | 6.3 |
| 3 | H22-N1-C2-C3 58°; S9-C10-N11-C12 56°; C10-N11-C12-C13 180°; N11-C12-C13-O14 -62°; C12-C13-O14-B15 -79°; C6 on C7 equatorial; Br8 on C7 axial; N11 on C10 axial; N21 on C20 equatorial | 24.1 |
| 4 | H22-N1-C2-C3 -67°; S9-C10-N11-C12 68°; C10-N11-C12-C13 -104°; N11-C12-C13-O14 -177°; C12-C13-O14-B15 -171°; C6 on C7 equatorial; Br8 on C7 axial; N11 on C10 axial; N21 on C20 equatorial | 43.3 |

**N[C@@H]1CCOC[C@]2(Br)S[C@@H](NCCOB(O)O)CC[C@@H]2N1**

| conformer | shape | relative energy (kJ/mol) |
| --- | --- | --- |
| 1 | H22-N1-C2-C3 -177°; S9-C10-N11-C12 -63°; C10-N11-C12-C13 -86°; N11-C12-C13-O14 -80°; C12-C13-O14-B15 79°; C6 on C7 equatorial; Br8 on C7 axial; N11 on C10 axial; N21 on C20 axial; hydrogen bond O17-H···N11 1.82 Å | 0.0 |
| 2 | H22-N1-C2-C3 -177°; S9-C10-N11-C12 -57°; C10-N11-C12-C13 -171°; N11-C12-C13-O14 -178°; C12-C13-O14-B15 -179°; C6 on C7 equatorial; Br8 on C7 axial; N11 on C10 axial; N21 on C20 axial | 18.3 |
| 3 | H22-N1-C2-C3 -61°; S9-C10-N11-C12 -148°; C10-N11-C12-C13 -177°; N11-C12-C13-O14 63°; C12-C13-O14-B15 79°; C6 on C7 equatorial; Br8 on C7 axial; N11 on C10 axial; N21 on C20 axial | 19.8 |
| 4 | H22-N1-C2-C3 -174°; S9-C10-N11-C12 -85°; C10-N11-C12-C13 170°; N11-C12-C13-O14 175°; C12-C13-O14-B15 85° | 62.2 |

**N[C@@H]1CCOCN1**

| conformer | shape | relative energy (kJ/mol) |
| --- | --- | --- |
| 1 | H8-N1-C2-C3 57°; N1 on C2 equatorial | 0.0 |
| 2 | H8-N1-C2-C3 -175°; N1 on C2 equatorial | 0.3 |
| 3 | H8-N1-C2-C3 -174°; N1 on C2 equatorial | 12.3 |
| 4 | H8-N1-C2-C3 70° | 25.5 |